Vibrations (computed, isolated molecules, harmonic):

**CC(=O)Nc1ccc(CC(=O)O)cc1, C10H11NO3**

Harmonic vibrations (cm^-1): 17, 34, 38, 46, 53, 95, 149, 185, 278, 316, 361, 374, 416, 429, 490, 521, 527, 573, 612, 626, 642, 658, 723, 752, 822, 839, 855, 870, 914, 952, 966, 976, 990, 1019, 1038, 1057, 1123, 1145, 1203, 1226, 1238, 1256, 1270, 1314, 1343, 1345, 1392, 1405, 1443, 1478, 1485, 1498, 1547, 1567, 1641, 1665, 1763, 1814, 3054, 3081, 3129, 3143, 3165, 3166, 3182, 3191, 3257, 3638, 3768
Zero-point energy: 521.2 kJ/mol
Entropy at 298.15 K (vibrations below 60 cm^-1 counted as 60): 493.0 J/(mol K)
Rotational constants (GHz): 2.091, 0.278, 0.262

**COC(=O)[C@@]1(N(C)C)CNCC[C@@H]2CCCC[C@H]21, C14H26N2O2**

Harmonic vibrations (cm^-1): 51, 72, 80, 110, 138, 143, 163, 168, 183, 212, 217, 228, 242, 258, 286, 314, 324, 330, 359, 367, 397, 399, 432, 443, 455, 464, 512, 538, 556, 578, 690, 760, 786, 813, 822, 830, 859, 865, 885, 913, 941, 950, 987, 999, 1006, 1032, 1039, 1042, 1073, 1079, 1090, 1105, 1115, 1123, 1129, 1142, 1165, 1170, 1184, 1187, 1205, 1216, 1224, 1233, 1243, 1269, 1283, 1296, 1300, 1308, 1319, 1334, 1356, 1359, 1372, 1384, 1386, 1392, 1395, 1397, 1407, 1411, 1446, 1474, 1475, 1477, 1488, 1491, 1494, 1495, 1496, 1501, 1506, 1508, 1512, 1516, 1525, 1532, 1540, 1781, 2998, 3000, 3003, 3010, 3016, 3020, 3021, 3023, 3031, 3038, 3040, 3046, 3061, 3065, 3074, 3074, 3077, 3086, 3090, 3092, 3125, 3130, 3140, 3143, 3176, 3498
Zero-point energy: 1048.1 kJ/mol
Entropy at 298.15 K (vibrations below 60 cm^-1 counted as 60): 554.3 J/(mol K)
Rotational constants (GHz): 0.495, 0.402, 0.321